Reaction thermochemistry, computed (gas phase, 298.15 K, machine-learned potential, ±0.9 kcal/mol)

{"reaction": "CC(C)c1cccc(S(=O)(=O)NCCO)c1 + methane (C) -> CCNS(=O)(=O)c1cccc(C(C)C)c1 + methanol (CO)", "type": "exchange of groups with methane", "reaction_enthalpy_kcal_per_mol": 6.7}
{"reaction": "COC1CCC(Cc2ccccc2)C1 + nitric acid (O[N+](=O)[O-]) -> COC1CCC(Cc2cccc([N+](=O)[O-])c2)C1 + water (O)", "type": "nitration of the aromatic ring with nitric acid", "reaction_enthalpy_kcal_per_mol": -31.5}
{"reaction": "COC(CF)(CS(C)(=O)=O)OC + chlorine (ClCl) -> COC(CF)(OC)C(Cl)S(C)(=O)=O + hydrogen chloride (Cl)", "type": "chlorination of a saturated carbon", "reaction_enthalpy_kcal_per_mol": -20.8}